Computed tautomers (gas phase, 298.15 K, machine-learned potential, ±2 kJ/mol):

| tautomer A | tautomer B | ΔH (A to B) (kJ/mol) | ΔG (A to B) (kJ/mol) |
| --- | --- | --- | --- |
| COC(=O)C=NOC(O)=CC#N | COC(=O)C=NOC(=O)CC#N | -53 | -54 |
| COC(=O)C=NOC(O)=Cc1ccc(OC)cc1 | COC(=O)C=NOC(=O)Cc1ccc(OC)cc1 | -72 | -72 |
| C=C(O)ON=CC(=O)OC | COC(=O)C=NOC(C)=O | -90 | -92 |
| COC=NOC(O)=CB(O)O | COC=NOC(=O)CB(O)O | -70 | -71 |